**Reaction thermochemistry, calculated (gas phase, 298.15 K, ±3 kJ/mol)**

{"reaction": "C=C(C#CC)COC=CCC + methane (C) -> C=CCOC=CCC + CC#CC", "type": "exchange of groups with methane", "heat_of_reaction_kj_per_mol": 29}
{"reaction": "C=C(C#CC)COC=CCC + bromine (BrBr) -> CC#CC(Br)(CBr)COC=CCC", "type": "addition of bromine to the C=C bond", "heat_of_reaction_kj_per_mol": -103}
{"reaction": "C=C(C#N)COC=CB(O)O + methane (C) -> acrylonitrile (C=CC#N) + CCOC=CB(O)O", "type": "exchange of groups with methane", "heat_of_reaction_kj_per_mol": 12}
{"reaction": "C=C(C#N)COC=CB(O)O + hydrogen chloride (Cl) -> C=C(C#N)COC(Cl)CB(O)O", "type": "addition of hydrogen chloride to the C=C bond", "heat_of_reaction_kj_per_mol": -59}
{"reaction": "C=C(C#N)COC=CC(N)=O + hydrogen bromide (Br) -> CC(Br)(C#N)COC=CC(N)=O", "type": "addition of hydrogen bromide to the C=C bond", "heat_of_reaction_kj_per_mol": -55}
{"reaction": "C=C(C#N)COC=CC(N)=O + chlorine (ClCl) -> C=C(C#N)C(Cl)OC=CC(N)=O + hydrogen chloride (Cl)", "type": "chlorination of a saturated carbon", "heat_of_reaction_kj_per_mol": -118}
{"reaction": "C=C(C#N)COC=CC1CO1 + hydrogen chloride (Cl) -> CC(Cl)(C#N)COC=CC1CO1", "type": "addition of hydrogen chloride to the C=C bond", "heat_of_reaction_kj_per_mol": -43}
{"reaction": "C=C(C#N)COC=CC1CO1 + hydrogen bromide (Br) -> N#CC(CBr)COC=CC1CO1", "type": "addition of hydrogen bromide to the C=C bond", "heat_of_reaction_kj_per_mol": -62}
{"reaction": "C=C(C)C(=C)COC=CC#N + water (O) -> C=C(C)C(=C)COC=CC(N)=O", "type": "addition of water to the C≡N bond", "heat_of_reaction_kj_per_mol": -76}
{"reaction": "C=C(C)C(=C)COC=CC#N + bromine (BrBr) -> C=C(COC=CC#N)C(C)(Br)CBr", "type": "addition of bromine to the C=C bond", "heat_of_reaction_kj_per_mol": -105}
{"reaction": "C=C(C)C(=C)COC=CC(=O)OC + bromine (BrBr) -> C=C(C)C(=C)COC(Br)C(Br)C(=O)OC", "type": "addition of bromine to the C=C bond", "heat_of_reaction_kj_per_mol": -87}
{"reaction": "C=C(C)C(=C)COC=CC(=O)OC + hydrogen bromide (Br) -> C=C(C)C(C)(Br)COC=CC(=O)OC", "type": "addition of hydrogen bromide to the C=C bond", "heat_of_reaction_kj_per_mol": -67}
{"reaction": "C=C(C)C(=C)COC=CC1CO1 + hydrogen chloride (Cl) -> C=C(COC=CC1CO1)C(C)(C)Cl", "type": "addition of hydrogen chloride to the C=C bond", "heat_of_reaction_kj_per_mol": -57}
{"reaction": "C=C(C)C(=C)COC=CC1CO1 + 1,3-butadiene (C=CC=C) -> C=C(COC=CC1CO1)C1(C)CC=CCC1", "type": "Diels-Alder reaction with 1,3-butadiene", "heat_of_reaction_kj_per_mol": -145}
{"reaction": "C=C(C)C(=C)COC=CNC(C)=O + bromine (BrBr) -> C=C(C)C(Br)(CBr)COC=CNC(C)=O", "type": "addition of bromine to the C=C bond", "heat_of_reaction_kj_per_mol": -101}
{"reaction": "C=C(C)C(=C)COC=CNC(C)=O + chlorine (ClCl) -> C=C(C)C(=C)C(Cl)OC=CNC(C)=O + hydrogen chloride (Cl)", "type": "chlorination of a saturated carbon", "heat_of_reaction_kj_per_mol": -113}